Bonds broken and formed (computed, isolated molecules, 298.15 K, bond dissociation enthalpies in kcal/mol, from a machine-learned potential, ±0.4 kcal/mol)

CC1C2C=CC12 + hydrogen chloride, Cl → ClC1C2C=CC12 + methane, C; broken C-C in CC1C2C=CC12 97.1, Cl-H in hydrogen chloride, Cl 103.0; formed C-Cl in ClC1C2C=CC12 90.5, C-H in methane, C 104.7; ΔH 200.1 - 195.2 = 4.9 kcal/mol

2-hydroxythiophene, Oc1cccs1 + hydrogen sulfide, S → 2-mercaptothiophene, Sc1cccs1 + water, O; broken C-O in 2-hydroxythiophene, Oc1cccs1 110.6, S-H in hydrogen sulfide, S 90.9; formed C-S in 2-mercaptothiophene, Sc1cccs1 91.9, O-H in water, O 118.6; ΔH 201.5 - 210.5 = -9.0 kcal/mol